Conformers (calculated, isolated molecules, atoms numbered as in the SMILES, hydrogens last, ±0.1 kcal/mol)

C=CO[C@@H](O)/C=C\CF

conformer  shape                                                                                       relative energy (kcal/mol)
1          C1-C2-O3-C4 -175°; C2-O3-C4-O5 65°; O3-C4-O5-H14 67°; O3-C4-C6-C7 -178°; C6-C7-C8-F9 -142°  0.00
2          C1-C2-O3-C4 -9°; C2-O3-C4-O5 71°; O3-C4-O5-H14 72°; O3-C4-C6-C7 -2°; C6-C7-C8-F9 178°       0.01
3          C1-C2-O3-C4 -178°; C2-O3-C4-O5 66°; O3-C4-O5-H14 69°; O3-C4-C6-C7 3°; C6-C7-C8-F9 175°      0.18
4          C1-C2-O3-C4 -10°; C2-O3-C4-O5 72°; O3-C4-O5-H14 71°; O3-C4-C6-C7 141°; C6-C7-C8-F9 135°     0.69
5          C1-C2-O3-C4 4°; C2-O3-C4-O5 72°; O3-C4-O5-H14 -59°; O3-C4-C6-C7 -128°; C6-C7-C8-F9 -170°    0.77

C=CO[C@@H](O)/C=C/CO

conformer  shape                                                                                      relative energy (kcal/mol)
1          C1-C2-O3-C4 -8°; C2-O3-C4-O5 71°; O3-C4-O5-H14 64°; O3-C4-C6-C7 -139°; C6-C7-C8-O9 122°    0.00
2          C1-C2-O3-C4 -9°; C2-O3-C4-O5 72°; O3-C4-O5-H14 68°; O3-C4-C6-C7 0°; C6-C7-C8-O9 -123°      0.05
3          C1-C2-O3-C4 -9°; C2-O3-C4-O5 71°; O3-C4-O5-H14 73°; O3-C4-C6-C7 1°; C6-C7-C8-O9 1°         0.12
4          C1-C2-O3-C4 175°; C2-O3-C4-O5 65°; O3-C4-O5-H14 71°; O3-C4-C6-C7 0°; C6-C7-C8-O9 -4°       0.23
5          C1-C2-O3-C4 -179°; C2-O3-C4-O5 65°; O3-C4-O5-H14 64°; O3-C4-C6-C7 -139°; C6-C7-C8-O9 121°  0.36

C=CO[C@@H](O)/C=C\CO

conformer  shape                                                                                                                    relative energy (kcal/mol)
1          C1-C2-O3-C4 -179°; C2-O3-C4-O5 64°; O3-C4-O5-H14 66°; O3-C4-C6-C7 -61°; C6-C7-C8-O9 -6°; hydrogen bond O5-H···O9 1.95 Å  0.00
2          C1-C2-O3-C4 5°; C2-O3-C4-O5 160°; O3-C4-O5-H14 70°; O3-C4-C6-C7 -54°; C6-C7-C8-O9 -13°; hydrogen bond O5-H···O9 1.98 Å   1.24
3          C1-C2-O3-C4 -9°; C2-O3-C4-O5 72°; O3-C4-O5-H14 64°; O3-C4-C6-C7 170°; C6-C7-C8-O9 80°; hydrogen bond O9-H···O5 2.10 Å    2.00
4          C1-C2-O3-C4 3°; C2-O3-C4-O5 73°; O3-C4-O5-H14 -57°; O3-C4-C6-C7 171°; C6-C7-C8-O9 1°; hydrogen bond O9-H···O5 2.02 Å     2.14
5          C1-C2-O3-C4 8°; C2-O3-C4-O5 70°; O3-C4-O5-H14 -65°; O3-C4-C6-C7 74°; C6-C7-C8-O9 -4°                                     3.05

C=CO[C@@H](O)/C=C/Cc1ccccc1

conformer  shape                                                                                     relative energy (kcal/mol)
1          C1-C2-O3-C4 -8°; C2-O3-C4-O5 71°; O3-C4-O5-H19 66°; O3-C4-C6-C7 -139°; C6-C7-C8-C9 -116°  0.00
2          C1-C2-O3-C4 -179°; C2-O3-C4-O5 66°; O3-C4-O5-H19 70°; O3-C4-C6-C7 0°; C6-C7-C8-C9 -1°     0.22
3          C1-C2-O3-C4 -9°; C2-O3-C4-O5 72°; O3-C4-O5-H19 70°; O3-C4-C6-C7 -1°; C6-C7-C8-C9 117°     0.33
4          C1-C2-O3-C4 -10°; C2-O3-C4-O5 72°; O3-C4-O5-H19 69°; O3-C4-C6-C7 1°; C6-C7-C8-C9 -120°    0.36
5          C1-C2-O3-C4 175°; C2-O3-C4-O5 65°; O3-C4-O5-H19 69°; O3-C4-C6-C7 -4°; C6-C7-C8-C9 117°    0.62